Isomers (computed, gas phase, 298.15 K, ±0.6 kcal/mol):

C9H13F3O2:

isomer,relative enthalpy (kcal/mol)
C=C[C@H](COC)OC/C=C/C(F)(F)F,79.5
COC[C@H]1CCC=C[C@@H]1OC(F)(F)F,46.1
CC[C@H]1C[C@H]2C[C@H]2[C@H](OC(F)(F)F)O1,44.9
CC(C)(C)COC(=O)/C=C/C(F)(F)F,28.7
CC(C)(C)CC(=O)C(=O)CC(F)(F)F,28.5
O=C(O)[C@H](CCC1CC1)CC(F)(F)F,28.5
CC(C)(C)/C=C/C(=O)OCC(F)(F)F,28.3
C[C@H]1CC[C@H](C(F)(F)F)[C@@H](C(=O)O)C1,0.0

C9H9NO3:

isomer,relative enthalpy (kcal/mol)
O=[N+]([O-])Cc1cccc([C@H]2CO2)c1,81.5
C=Cc1cccc(OC[N+](=O)[O-])c1,76.8
O=C(CO)C(=O)Cc1ccncc1,10.0
Nc1ccc(C(=O)C(=O)CO)cc1,0.0